Calculated positions (nm), relaxed molecules. Atoms in the order of the SMILES, hydrogens last

COC(=O)[C@H]1C[C@H]1/C=C/c1ccccc1:

C1: at (0.1582, -0.0802, 0.4138)
O2: at (0.1915, -0.1538, 0.2955)
C3: at (0.0866, -0.1816, 0.2164)
O4: at (-0.0265, -0.1486, 0.2423)
C5: at (0.1294, -0.2557, 0.0958)
C6: at (0.0248, -0.3303, 0.0182)
C7: at (0.0821, -0.2055, -0.0413)
C8: at (0.0013, -0.0833, -0.0536)
C9: at (0.0201, 0.0059, -0.1517)
C10: at (-0.0554, 0.1301, -0.1710)
C11: at (-0.0374, 0.2025, -0.2892)
C12: at (-0.1071, 0.3206, -0.3125)
C13: at (-0.1959, 0.3689, -0.2173)
C14: at (-0.2142, 0.2981, -0.0986)
C15: at (-0.1446, 0.1804, -0.0755)
H16: at (0.1116, 0.0144, 0.3875)
H17: at (0.2522, -0.0638, 0.4652)
H18: at (0.0898, -0.1375, 0.4758)
H19: at (0.2298, -0.2949, 0.0996)
H20: at (-0.0756, -0.3233, 0.0575)
H21: at (0.0530, -0.4252, -0.0245)
H22: at (0.1560, -0.2193, -0.1190)
H23: at (-0.0755, -0.0684, 0.0211)
H24: at (0.0972, -0.0137, -0.2255)
H25: at (0.0317, 0.1652, -0.3636)
H26: at (-0.0917, 0.3748, -0.4048)
H27: at (-0.2501, 0.4607, -0.2348)
H28: at (-0.2825, 0.3354, -0.0236)
H29: at (-0.1590, 0.1278, 0.0178)

Double bonds: C3=O4, C8=C9
Aromatic bonds: C10:C11, C10:C15, C11:C12, C12:C13, C13:C14, C14:C15

C8=C9 E: C7 and C10 on opposite sides

CS(=O)(=O)CC[C@H](Br)CN:

C1: at (0.2123, -0.2142, -0.0212)
S2: at (0.2442, -0.0528, -0.0855)
O3: at (0.3789, -0.0177, -0.0513)
O4: at (0.2018, -0.0505, -0.2225)
C5: at (0.1364, 0.0532, 0.0078)
C6: at (-0.0106, 0.0293, -0.0212)
C7: at (-0.1014, 0.1307, 0.0455)
Br8: at (-0.0849, 0.1180, 0.2414)
C9: at (-0.2476, 0.1140, 0.0083)
N10: at (-0.2951, -0.0200, 0.0396)
H11: at (0.2812, -0.2803, -0.0735)
H12: at (0.1097, -0.2426, -0.0423)
H13: at (0.2332, -0.2151, 0.0854)
H14: at (0.1615, 0.0397, 0.1129)
H15: at (0.1682, 0.1532, -0.0223)
H16: at (-0.0270, 0.0367, -0.1289)
H17: at (-0.0416, -0.0705, 0.0094)
H18: at (-0.0692, 0.2324, 0.0239)
H19: at (-0.2541, 0.1279, -0.0999)
H20: at (-0.3050, 0.1942, 0.0555)
H21: at (-0.3865, -0.0350, -0.0008)
H22: at (-0.3045, -0.0306, 0.1397)

Double bonds: S2=O3, S2=O4

C7 [C@H]: H18, Br8, C9 anticlockwise seen from C6